# Conformers, computed (isolated molecules, atoms numbered as in the SMILES, hydrogens last, ±0.4 kJ/mol)

## COC(=O)c1cc(CO)ccc1[N+](=O)[O-]

conformer: shape, ΔE (kJ/mol)
1: C1-O2-C3-O4 8°; O2-C3-C5-C6 -127°; C6-C7-C8-O9 -146°; C7-C8-O9-H22 65°; C11-C12-N13-O14 34°, 0.00
2: C1-O2-C3-O4 -7°; O2-C3-C5-C6 129°; C6-C7-C8-O9 178°; C7-C8-O9-H22 -180°; C11-C12-N13-O14 -35°, 0.72

## COC(=O)c1cc(CS[C@H]2NCCCO2)c2c(n1)CCC2

1: C1-O2-C3-O4 0°; O2-C3-C5-C6 -169°; C6-C7-C8-S9 -98°; C7-C8-S9-C10 60°; C8-S9-C10-N11 57°; S9 on C10 equatorial, 0.00
2: C1-O2-C3-O4 -1°; O2-C3-C5-C6 167°; C6-C7-C8-S9 98°; C7-C8-S9-C10 -60°; C8-S9-C10-N11 -180°; S9 on C10 equatorial, 9.13
3: C1-O2-C3-O4 0°; O2-C3-C5-C6 170°; C6-C7-C8-S9 118°; C7-C8-S9-C10 -55°; C8-S9-C10-N11 -48°; S9 on C10 equatorial, 10.19
4: C1-O2-C3-O4 0°; O2-C3-C5-C6 -179°; C6-C7-C8-S9 103°; C7-C8-S9-C10 178°; C8-S9-C10-N11 62°; S9 on C10 equatorial, 11.57
5: C1-O2-C3-O4 0°; O2-C3-C5-C6 -178°; C6-C7-C8-S9 104°; C7-C8-S9-C10 -174°; C8-S9-C10-N11 -68°; S9 on C10 equatorial, 18.21

## COC(=O)c1cc(Cc2cc(F)cc(S(C)(=O)=O)n2)cnn1

1: C1-O2-C3-O4 -1°; O2-C3-C5-C6 167°; C6-C7-C8-C9 66°; C7-C8-C9-C10 116°; C13-C14-S15-C16 -125°, 0.00
2: C1-O2-C3-O4 1°; O2-C3-C5-C6 -173°; C6-C7-C8-C9 -58°; C7-C8-C9-C10 -105°; C13-C14-S15-C16 136°, 0.76
3: C1-O2-C3-O4 0°; O2-C3-C5-C6 180°; C6-C7-C8-C9 99°; C7-C8-C9-C10 -123°; C13-C14-S15-C16 130°, 2.46
4: C1-O2-C3-O4 1°; O2-C3-C5-C6 -177°; C6-C7-C8-C9 -94°; C7-C8-C9-C10 126°; C13-C14-S15-C16 -130°, 2.46

## COC(=O)c1cc(Cl)c2ccccc2c1CO

1: C1-O2-C3-O4 -2°; O2-C3-C5-C6 -29°; C14-C15-C16-O17 -92°; C15-C16-O17-H28 -73°; hydrogen bond O17-H···O4 2.11 Å, 0.00
2: C1-O2-C3-O4 -2°; O2-C3-C5-C6 143°; C14-C15-C16-O17 -85°; C15-C16-O17-H28 -65°, 7.90